**Tautomeric equilibria, calculated (gas phase, 298.15 K, ±0.017 eV)**

{"tautomer_a": "COC(S)=CB(O)O", "tautomer_b": "COC(=S)CB(O)O", "delta_h_a_to_b_ev": -0.537, "delta_g_a_to_b_ev": -0.530}
{"tautomer_a": "COC(=S)C=C(O)O", "tautomer_b": "COC(=S)CC(=O)O", "delta_h_a_to_b_ev": -0.250, "delta_g_a_to_b_ev": -0.304}
{"tautomer_a": "COC(S)=CC(=O)O", "tautomer_b": "COC(=S)CC(=O)O", "delta_h_a_to_b_ev": -0.244, "delta_g_a_to_b_ev": -0.279}
{"tautomer_a": "COC(S)=CC(C)C", "tautomer_b": "COC(=S)CC(C)C", "delta_h_a_to_b_ev": -0.639, "delta_g_a_to_b_ev": -0.589}
{"tautomer_a": "COC(S)=CC1CC1", "tautomer_b": "COC(=S)CC1CC1", "delta_h_a_to_b_ev": -0.606, "delta_g_a_to_b_ev": -0.586}
{"tautomer_a": "COC(S)=CC1CO1", "tautomer_b": "COC(=S)CC1CO1", "delta_h_a_to_b_ev": -0.569, "delta_g_a_to_b_ev": -0.547}
{"tautomer_a": "COC(S)=CC=C(O)O", "tautomer_b": "COC(=S)CCC(=O)O", "delta_h_a_to_b_ev": -1.378, "delta_g_a_to_b_ev": -1.388}
{"tautomer_a": "COC(S)=CCC(=O)O", "tautomer_b": "COC(=S)CCC(=O)O", "delta_h_a_to_b_ev": -0.592, "delta_g_a_to_b_ev": -0.578}
{"tautomer_a": "COC(=S)CC=C(O)O", "tautomer_b": "COC(=S)CCC(=O)O", "delta_h_a_to_b_ev": -0.923, "delta_g_a_to_b_ev": -0.967}
{"tautomer_a": "C=C(O)CC=C(S)OC", "tautomer_b": "COC(=S)CCC(C)=O", "delta_h_a_to_b_ev": -1.194, "delta_g_a_to_b_ev": -1.185}
{"tautomer_a": "COC(S)=CCC(C)=O", "tautomer_b": "COC(=S)CCC(C)=O", "delta_h_a_to_b_ev": -0.672, "delta_g_a_to_b_ev": -0.622}
{"tautomer_a": "C=C(O)CCC(=S)OC", "tautomer_b": "COC(=S)CCC(C)=O", "delta_h_a_to_b_ev": -0.572, "delta_g_a_to_b_ev": -0.587}
{"tautomer_a": "COC(S)=CC=C(C)O", "tautomer_b": "COC(=S)CCC(C)=O", "delta_h_a_to_b_ev": -0.907, "delta_g_a_to_b_ev": -0.900}
{"tautomer_a": "COC(S)=CCO", "tautomer_b": "COC(=S)CCO", "delta_h_a_to_b_ev": -0.701, "delta_g_a_to_b_ev": -0.650}
{"tautomer_a": "COC(S)=CF", "tautomer_b": "COC(=S)CF", "delta_h_a_to_b_ev": -0.665, "delta_g_a_to_b_ev": -0.664}
{"tautomer_a": "COC(S)=CN(C)C", "tautomer_b": "COC(=S)CN(C)C", "delta_h_a_to_b_ev": -0.531, "delta_g_a_to_b_ev": -0.476}
{"tautomer_a": "COC(S)=CN=C(C)O", "tautomer_b": "COC(=S)CNC(C)=O", "delta_h_a_to_b_ev": -1.059, "delta_g_a_to_b_ev": -1.050}
{"tautomer_a": "C=C(O)NCC(=S)OC", "tautomer_b": "COC(=S)CNC(C)=O", "delta_h_a_to_b_ev": -1.098, "delta_g_a_to_b_ev": -1.151}
{"tautomer_a": "COC(S)=CNC(C)=O", "tautomer_b": "COC(=S)CNC(C)=O", "delta_h_a_to_b_ev": -0.528, "delta_g_a_to_b_ev": -0.500}
{"tautomer_a": "C=C(O)NC=C(S)OC", "tautomer_b": "COC(=S)CNC(C)=O", "delta_h_a_to_b_ev": -1.575, "delta_g_a_to_b_ev": -1.569}
{"tautomer_a": "COC(S)=CO", "tautomer_b": "COC(=S)CO", "delta_h_a_to_b_ev": -0.530, "delta_g_a_to_b_ev": -0.524}
{"tautomer_a": "COC(S)C=O", "tautomer_b": "COC(=S)CO", "delta_h_a_to_b_ev": -0.342, "delta_g_a_to_b_ev": -0.321}